Enthalpies of homolysis (computed, gas phase, 298.15 K, from a machine-learned potential, ±0.02 eV):

CC(=O)c1csc(Cc2ccccc2)n1:

bond	radicals formed	enthalpy of homolysis (eV)
C-H	CC(=O)c1[c]sc(Cc2ccccc2)n1 + hydrogen atom, [H]	5.198
C-H	CC(=O)c1csc(Cc2cc[c]cc2)n1 + hydrogen atom, [H]	4.902
C-H	CC(=O)c1csc(Cc2[c]cccc2)n1 + hydrogen atom, [H]	4.894
C-H	CC(=O)c1csc(Cc2c[c]ccc2)n1 + hydrogen atom, [H]	4.893
C-C	acetyl radical, C[C]=O + [c]1csc(Cc2ccccc2)n1	4.379
C-H	[CH2]C(=O)c1csc(Cc2ccccc2)n1 + hydrogen atom, [H]	4.149
C-C	CC(=O)c1cs[c]n1 + benzyl radical, [CH2]c1ccccc1	4.013
C-C	[CH2]c1nc(C(C)=O)cs1 + phenyl radical, [c]1ccccc1	3.926
C-C	methyl radical, [CH3] + O=[C]c1csc(Cc2ccccc2)n1	3.811
C-H	CC(=O)c1csc([CH]c2ccccc2)n1 + hydrogen atom, [H]	3.525

CC(=O)c1csc(Cl)n1:

bond	radicals formed	enthalpy of homolysis (eV)
C-H	CC(=O)c1[c]sc(Cl)n1 + hydrogen atom, [H]	5.207
C-C	acetyl radical, C[C]=O + Clc1n[c]cs1	4.388
C-H	[CH2]C(=O)c1csc(Cl)n1 + hydrogen atom, [H]	4.148
C-Cl	CC(=O)c1cs[c]n1 + chlorine atom, [Cl]	4.042
C-C	methyl radical, [CH3] + O=[C]c1csc(Cl)n1	3.845

CC(=O)c1csc(F)n1:

bond	radicals formed	enthalpy of homolysis (eV)
C-F	CC(=O)c1cs[c]n1 + fluorine atom, [F]	5.337
C-H	CC(=O)c1[c]sc(F)n1 + hydrogen atom, [H]	5.220
C-C	acetyl radical, C[C]=O + Fc1n[c]cs1	4.394
C-H	[CH2]C(=O)c1csc(F)n1 + hydrogen atom, [H]	4.148
C-C	methyl radical, [CH3] + O=[C]c1csc(F)n1	3.843